# Bonds broken and formed, calculated (gas phase, 298.15 K, bond dissociation enthalpies in kcal/mol, ±0.6 kcal/mol)

CCc1cccc(-c2ccc([N+](=O)[O-])cc2)c1 + hydrogen ([H][H]) → ethane (CC) + (4-nitrophenyl)benzene (O=[N+]([O-])c1ccc(-c2ccccc2)cc1): ΔH -7.1 kcal/mol
  broken: C-C in CCc1cccc(-c2ccc([N+](=O)[O-])cc2)c1 102.7, H-H in hydrogen ([H][H]) 104.1
  formed: C-H in ethane (CC) 101.0, C-H in (4-nitrophenyl)benzene (O=[N+]([O-])c1ccc(-c2ccccc2)cc1) 112.9